**Computed reaction energies (isolated molecules, 298.15 K, ±3 kJ/mol)**

reaction: type; reaction enthalpy (kJ/mol)
- Nc1ccc(C(N)C(=O)O)cc1 + ClCl (chlorine) = Nc1ccc(C(N)(Cl)C(=O)O)cc1 + Cl (hydrogen chloride): chlorination of a saturated carbon; -131.2
- Nc1ccc(C(N)C(=O)O)cc1 + CN (methylamine) = CNC(=O)C(N)c1ccc(N)cc1 + O (water): condensation of the acid with methylamine; -37.8
- Nc1ccc(C(N)C(=O)O)cc1 + CO (methanol) = COC(=O)C(N)c1ccc(N)cc1 + O (water): esterification with methanol; -22.0
- Nc1ccc(C(N)C(=O)O)cc1 + ClCl (chlorine) = Nc1ccc(C(N)C(=O)O)cc1Cl + Cl (hydrogen chloride): chlorination of the aromatic ring; -127.3
- Nc1ccc(C(N)C(=O)O)cc1 + O[N+](=O)[O-] (nitric acid) = Nc1ccc(C(N)C(=O)O)c([N+](=O)[O-])c1 + O (water): nitration of the aromatic ring with nitric acid; -118.4
- Nc1ccc(C(N)C(=O)O)cc1 + C (methane) = Cc1ccc(N)cc1 + NCC(=O)O (glycine): exchange of groups with methane; 15.4
- Nc1ccc(C(N)C(=O)O)cc1 + C (methane) = CC(N)c1ccc(N)cc1 + O=CO (formic acid): exchange of groups with methane; 32.4
- Nc1ccc(C(N)C(=O)O)cc1 = NCc1ccc(N)cc1 + O=C=O (carbon dioxide): loss of carbon dioxide; -22.8
- CS(=O)C=C(O)COC(F)(F)F + Br (hydrogen bromide) = CS(=O)C(Br)C(O)COC(F)(F)F: addition of hydrogen bromide to the C=C bond; -24.9
- CS(=O)C=C(O)COC(F)(F)F + O (water) = CS(=O)CC(O)(O)COC(F)(F)F: addition of water to the C=C bond; -54.9
- CS(=O)C=C(O)COC(F)(F)F + C=CC=C (1,3-butadiene) = CS(=O)C1CC=CCC1(O)COC(F)(F)F: Diels-Alder reaction with 1,3-butadiene; -151.2
- CS(=O)C=C(O)COC(F)(F)F + O (water) = CS(=O)C(O)C(O)COC(F)(F)F: addition of water to the C=C bond; -18.1
- CS(=O)C=C(O)COC(F)(F)F + ClCl (chlorine) = CS(=O)C=C(O)C(Cl)OC(F)(F)F + Cl (hydrogen chloride): chlorination of a saturated carbon; -107.8
- CS(=O)C=C(O)COC(F)(F)F + Cl (hydrogen chloride) = CS(=O)C(Cl)C(O)COC(F)(F)F: addition of hydrogen chloride to the C=C bond; -15.9
- CS(=O)C=C(O)COC(F)(F)F + Br (hydrogen bromide) = CS(=O)CC(O)(Br)COC(F)(F)F: addition of hydrogen bromide to the C=C bond; -55.5
- CS(=O)C=C(O)COC(F)(F)F + C (methane) = CCOC(F)(F)F + CS(=O)C=CO: exchange of groups with methane; 21.0
- NCC=NC[N+](=O)[O-] + ClCl (chlorine) = NC(Cl)C=NC[N+](=O)[O-] + Cl (hydrogen chloride): chlorination of a saturated carbon; -136.1
- NCC=NC[N+](=O)[O-] + [H][H] (hydrogen) = NCCNC[N+](=O)[O-]: hydrogenation of the C=N bond; -112.2
- NCC=NC[N+](=O)[O-] + ClCl (chlorine) = NCC=NC(Cl)[N+](=O)[O-] + Cl (hydrogen chloride): chlorination of a saturated carbon; -114.6
- NCC=NC[N+](=O)[O-] + 3 [H][H] (hydrogen) = NCC=NCN + 2 O (water): reduction of the nitro group with hydrogen; -447.3
- NCC=NC[N+](=O)[O-] + C (methane) = CC=NC[N+](=O)[O-] + CN (methylamine): exchange of groups with methane; 17.8
- NCC=NC[N+](=O)[O-] + C (methane) = C=NC[N+](=O)[O-] + CCN (ethylamine): exchange of groups with methane; 39.8
- N#CCS(N)(=O)=O + ClCl (chlorine) = N#CC(Cl)S(N)(=O)=O + Cl (hydrogen chloride): chlorination of a saturated carbon; -82.9
- N#CCS(N)(=O)=O + O (water) = NC(=O)CS(N)(=O)=O: addition of water to the C≡N bond; -93.1
- N#CCS(N)(=O)=O + C (methane) = C#N (hydrogen cyanide) + CCS(N)(=O)=O: exchange of groups with methane; 10.0
- N#CCS(N)(=O)=O + C (methane) = CC#N (acetonitrile) + CS(N)(=O)=O: exchange of groups with methane; -19.4
- O=C(O)C(CCCl)C(F)(F)F + ClCl (chlorine) = O=C(O)C(CC(Cl)Cl)C(F)(F)F + Cl (hydrogen chloride): chlorination of a saturated carbon; -109.9
- O=C(O)C(CCCl)C(F)(F)F + C (methane) = CC(CCCl)C(F)(F)F + O=CO (formic acid): exchange of groups with methane; 18.4
- O=C(O)C(CCCl)C(F)(F)F + CO (methanol) = COC(=O)C(CCCl)C(F)(F)F + O (water): esterification with methanol; -24.2
- O=C(O)C(CCCl)C(F)(F)F + O (water) = O=C(O)C(CCO)C(F)(F)F + Cl (hydrogen chloride): exchange of chlorine for hydroxyl; 22.2
- O=C(O)C(CCCl)C(F)(F)F + C (methane) = CC(=O)O (acetic acid) + FC(F)(F)CCCCl: exchange of groups with methane; -7.6
- O=C(O)C(CCCl)C(F)(F)F + CN (methylamine) = CNC(=O)C(CCCl)C(F)(F)F + O (water): condensation of the acid with methylamine; -39.5
- O=C(O)C(CCCl)C(F)(F)F = C=CC(C(=O)O)C(F)(F)F + Cl (hydrogen chloride): loss of hydrogen chloride; 69.3
- O=C(O)C(CCCl)C(F)(F)F = FC(F)(F)CCCCl + O=C=O (carbon dioxide): loss of carbon dioxide; -45.6
- COCOc1cccc(Br)c1 + ClCl (chlorine) = COCOc1cccc(Br)c1Cl + Cl (hydrogen chloride): chlorination of the aromatic ring; -106.9
- COCOc1cccc(Br)c1 + Cl (hydrogen chloride) = COCOc1cccc(Cl)c1 + Br (hydrogen bromide): exchange of bromine for chlorine; 4.5
- COCOc1cccc(Br)c1 + O[N+](=O)[O-] (nitric acid) = COCOc1cccc(Br)c1[N+](=O)[O-] + O (water): nitration of the aromatic ring with nitric acid; -91.5
- COCOc1cccc(Br)c1 + ClCl (chlorine) = COC(Cl)Oc1cccc(Br)c1 + Cl (hydrogen chloride): chlorination of a saturated carbon; -128.6
- COCOc1cccc(Br)c1 + O[N+](=O)[O-] (nitric acid) = COCOc1ccc([N+](=O)[O-])c(Br)c1 + O (water): nitration of the aromatic ring with nitric acid; -100.6
- COCOc1cccc(Br)c1 + ClCl (chlorine) = COCOc1cc(Br)ccc1Cl + Cl (hydrogen chloride): chlorination of the aromatic ring; -114.1
- COCOc1cccc(Br)c1 + ClCl (chlorine) = ClCOCOc1cccc(Br)c1 + Cl (hydrogen chloride): chlorination of a saturated carbon; -130.7
- C1Cc2onnc2CN1 + ClCl (chlorine) = ClC1Cc2onnc2CN1 + Cl (hydrogen chloride): chlorination of a saturated carbon; -144.2
- C1Cc2onnc2CN1 + ClCl (chlorine) = ClC1CNCc2nnoc21 + Cl (hydrogen chloride): chlorination of a saturated carbon; -117.6